# Computed bond dissociation enthalpies (isolated molecules, 298.15 K, from a machine-learned potential, ±3 kJ/mol)

## CC(=O)OCC=Cc1cccc(C(F)(F)F)c1

bond  radicals formed                                          bond dissociation enthalpy (kJ/mol)
C-O   CC([O])=O + [CH2]C=Cc1cccc(C(F)(F)F)c1                   290.1
C-H   CC(=O)O[CH]C=Cc1cccc(C(F)(F)F)c1 + hydrogen atom ([H])   330.6
C-C   methyl radical ([CH3]) + O=[C]OCC=Cc1cccc(C(F)(F)F)c1    393.7
C-H   [CH2]C(=O)OCC=Cc1cccc(C(F)(F)F)c1 + hydrogen atom ([H])  412.3
C-O   acetyl radical (C[C]=O) + [O]CC=Cc1cccc(C(F)(F)F)c1      417.6
C-C   [CH2]OC(C)=O + [CH]=Cc1cccc(C(F)(F)F)c1                  419.3
C-H   CC(=O)OCC=[C]c1cccc(C(F)(F)F)c1 + hydrogen atom ([H])    437.2
C-H   CC(=O)OC[C]=Cc1cccc(C(F)(F)F)c1 + hydrogen atom ([H])    458.8
C-C   CC(=O)OCC=Cc1c[c]ccc1 + F[C](F)F                         461.9
C-H   CC(=O)OCC=Cc1[c]ccc(C(F)(F)F)c1 + hydrogen atom ([H])    471.8
C-H   CC(=O)OCC=Cc1c[c]cc(C(F)(F)F)c1 + hydrogen atom ([H])    474.0
C-H   CC(=O)OCC=Cc1[c]c(C(F)(F)F)ccc1 + hydrogen atom ([H])    475.8
C-H   CC(=O)OCC=Cc1cc[c]c(C(F)(F)F)c1 + hydrogen atom ([H])    479.1
C-C   [CH]=CCOC(C)=O + FC(F)(F)c1c[c]ccc1                      492.0
C-F   CC(=O)OCC=Cc1cccc([C](F)F)c1 + fluorine atom ([F])       498.6

## CC(=O)OCC=Cc1cccc(C(N)=O)c1

bond  radicals formed                                        bond dissociation enthalpy (kJ/mol)
C-O   CC([O])=O + [CH2]C=Cc1cccc(C(N)=O)c1                   295.1
C-H   CC(=O)O[CH]C=Cc1cccc(C(N)=O)c1 + hydrogen atom ([H])   336.2
C-C   methyl radical ([CH3]) + NC(=O)c1cccc(C=CCO[C]=O)c1    398.4
C-N   CC(=O)OCC=Cc1cccc([C]=O)c1 + amino radical ([NH2])     415.4
C-H   [CH2]C(=O)OCC=Cc1cccc(C(N)=O)c1 + hydrogen atom ([H])  417.3
C-O   acetyl radical (C[C]=O) + NC(=O)c1cccc(C=CC[O])c1      422.1
C-C   [CH2]OC(C)=O + [CH]=Cc1cccc(C(N)=O)c1                  424.3
C-C   CC(=O)OCC=Cc1c[c]ccc1 + N[C]=O                         425.5
C-H   CC(=O)OCC=[C]c1cccc(C(N)=O)c1 + hydrogen atom ([H])    432.0
C-H   CC(=O)OC[C]=Cc1cccc(C(N)=O)c1 + hydrogen atom ([H])    456.6
C-H   CC(=O)OCC=Cc1[c]c(C(N)=O)ccc1 + hydrogen atom ([H])    461.2
N-H   CC(=O)OCC=Cc1cccc(C([NH])=O)c1 + hydrogen atom ([H])   467.0
C-H   CC(=O)OCC=Cc1cc[c]c(C(N)=O)c1 + hydrogen atom ([H])    470.1
C-H   CC(=O)OCC=Cc1c[c]cc(C(N)=O)c1 + hydrogen atom ([H])    471.2
C-H   CC(=O)OCC=Cc1[c]ccc(C(N)=O)c1 + hydrogen atom ([H])    472.5
C-C   [CH]=CCOC(C)=O + NC(=O)c1c[c]ccc1                      496.0

## CC(=O)OCC=Cc1cccc(CN)c1

bond  radicals formed                                     bond dissociation enthalpy (kJ/mol)
C-O   CC([O])=O + [CH2]C=Cc1cccc(CN)c1                    290.6
C-N   [CH2]c1cccc(C=CCOC(C)=O)c1 + amino radical ([NH2])  306.6
C-H   CC(=O)O[CH]C=Cc1cccc(CN)c1 + hydrogen atom ([H])    332.0
C-H   CC(=O)OCC=Cc1cccc([CH]N)c1 + hydrogen atom ([H])    334.3
C-C   methyl radical ([CH3]) + NCc1cccc(C=CCO[C]=O)c1     393.5
C-C   CC(=O)OCC=Cc1c[c]ccc1 + [CH2]N                      399.1
C-H   [CH2]C(=O)OCC=Cc1cccc(CN)c1 + hydrogen atom ([H])   413.4
C-O   acetyl radical (C[C]=O) + NCc1cccc(C=CC[O])c1       419.7
N-H   CC(=O)OCC=Cc1cccc(C[NH])c1 + hydrogen atom ([H])    421.5
C-C   [CH2]OC(C)=O + [CH]=Cc1cccc(CN)c1                   424.1
C-H   CC(=O)OCC=[C]c1cccc(CN)c1 + hydrogen atom ([H])     426.0
C-H   CC(=O)OC[C]=Cc1cccc(CN)c1 + hydrogen atom ([H])     458.9
C-H   CC(=O)OCC=Cc1[c]c(CN)ccc1 + hydrogen atom ([H])     469.7
C-H   CC(=O)OCC=Cc1c[c]cc(CN)c1 + hydrogen atom ([H])     470.9
C-H   CC(=O)OCC=Cc1[c]ccc(CN)c1 + hydrogen atom ([H])     471.2
C-H   CC(=O)OCC=Cc1cc[c]c(CN)c1 + hydrogen atom ([H])     471.6
C-C   [CH]=CCOC(C)=O + NCc1c[c]ccc1                       490.5